## Reaction energies (computed, gas phase, 298.15 K, from a machine-learned potential, ±0.6 kcal/mol)

| reaction | type | reaction enthalpy (kcal/mol) | Gibbs energy of reaction (kcal/mol) |
| --- | --- | --- | --- |
| CC(=O)C[SiH2]C(=O)O + CN (methylamine) ⇌ CN=C(C)C[SiH2]C(=O)O + O (water) | imine formation with methylamine | -2.4 | -0.6 |
| CC(=O)C[SiH2]C(=O)O + C (methane) ⇌ CC(C)=O (acetone) + C[SiH2]C(=O)O | exchange of groups with methane | 2.1 | -0.8 |
| CC(=O)C[SiH2]C(=O)O + C (methane) ⇌ CC (ethane) + O=CC[SiH2]C(=O)O | exchange of groups with methane | 10.7 | 9.6 |
| CC(=O)C[SiH2]C(=O)O + ClCl (chlorine) ⇌ O=C(CCl)C[SiH2]C(=O)O + Cl (hydrogen chloride) | chlorination of a saturated carbon | -25.4 | -24.8 |
| CC(=O)C[SiH2]C(=O)O + [H][H] (hydrogen) ⇌ CC(O)C[SiH2]C(=O)O | hydrogenation of the C=O bond | -13.8 | -4.2 |
| CC(=O)C[SiH2]C(=O)O + O (water) ⇌ CC(O)(O)C[SiH2]C(=O)O | hydration of the carbonyl group | -7.2 | 5.7 |
| CC(=O)C[SiH2]C(=O)O + C#N (hydrogen cyanide) ⇌ CC(O)(C#N)C[SiH2]C(=O)O | addition of hydrogen cyanide to the carbonyl group | -9.6 | 2.7 |
| CC(=O)C[SiH2]C(=O)O + ClCl (chlorine) ⇌ CC(=O)C(Cl)[SiH2]C(=O)O + Cl (hydrogen chloride) | chlorination of a saturated carbon | -23.7 | -23.4 |